## Bond strengths (calculated, isolated molecules, 298.15 K, ±0.02 eV)

### N#Cc1nc(C(=O)O)c[nH]1

bond	radicals formed	bond dissociation enthalpy (eV)
N-H	N#CC1=NC(C(=O)O)=C[N]1 + [H]	4.329
C-O	N#Cc1nc([C]=O)c[nH]1 + [OH]	4.808
C-C	N#Cc1n[c]c[nH]1 + O=[C]O	4.830
O-H	N#Cc1nc(C([O])=O)c[nH]1 + [H]	4.847
C-H	N#Cc1nc(C(=O)O)[c][nH]1 + [H]	5.340
C-C	[C]#N + O=C(O)c1c[nH][c]n1	5.790

### C#CCC(=O)CC(=O)OC

bond	radicals formed	bond dissociation enthalpy (eV)
C-C	C#C[CH2] + COC(=O)C[C]=O	3.180
C-C	C#CC[C]=O + [CH2]C(=O)OC	3.491
C-H	C#C[CH]C(=O)CC(=O)OC + [H]	3.685
C-C	C#CCC([CH2])=O + CO[C]=O	3.755
C-O	C#CCC(=O)CC([O])=O + [CH3]	3.876
C-H	C#CCC(=O)[CH]C(=O)OC + [H]	4.077
C-H	C#CCC(=O)CC(=O)O[CH2] + [H]	4.331
C-O	C#CCC(=O)C[C]=O + C[O]	4.366
C-C	[C]#C + [CH2]C(=O)CC(=O)OC	5.151
C-H	[C]#CCC(=O)CC(=O)OC + [H]	5.793

### CC(O)C(O)c1ccc(C#N)cc1

bond	radicals formed	bond dissociation enthalpy (eV)
C-C	C[CH]O + N#Cc1ccc([CH]O)cc1	3.127
C-H	CC(O)[C](O)c1ccc(C#N)cc1 + [H]	3.557
C-O	CC(O)[CH]c1ccc(C#N)cc1 + [OH]	3.721
C-C	[CH3] + N#Cc1ccc(C(O)[CH]O)cc1	3.848
C-H	C[C](O)C(O)c1ccc(C#N)cc1 + [H]	4.088
C-O	C[CH]C(O)c1ccc(C#N)cc1 + [OH]	4.233
C-C	CC(O)[CH]O + N#Cc1cc[c]cc1	4.399
C-H	[CH2]C(O)C(O)c1ccc(C#N)cc1 + [H]	4.456
O-H	CC(O)C([O])c1ccc(C#N)cc1 + [H]	4.627
O-H	CC([O])C(O)c1ccc(C#N)cc1 + [H]	4.635
C-H	CC(O)C(O)c1[c]cc(C#N)cc1 + [H]	4.911
C-H	CC(O)C(O)c1c[c]c(C#N)cc1 + [H]	4.962
C-C	CC(O)C(O)c1cc[c]cc1 + [C]#N	5.796

### C=CC(F)OC=CS(C)(=O)=O

bond	radicals formed	bond dissociation enthalpy (eV)
C-O	C=C[CH]F + CS(=O)(=O)C=C[O]	2.693
C-S	C=CC(F)OC=C[S](=O)=O + [CH3]	3.154
C-S	[CH]=COC(F)C=C + C[S](=O)=O	3.655
C-H	C=C[C](F)OC=CS(C)(=O)=O + [H]	3.878
C-O	C=CC([O])F + [CH]=CS(C)(=O)=O	4.345
C-F	C=C[CH]OC=CS(C)(=O)=O + [F]	4.433
C-C	[CH]=C + CS(=O)(=O)C=CO[CH]F	4.511
C-H	[CH2]S(=O)(=O)C=COC(F)C=C + [H]	4.516
C-H	C=CC(F)O[C]=CS(C)(=O)=O + [H]	4.824
C-H	[CH]=CC(F)OC=CS(C)(=O)=O + [H]	4.854
C-H	C=[C]C(F)OC=CS(C)(=O)=O + [H]	4.870
C-H	C=CC(F)OC=[C]S(C)(=O)=O + [H]	4.932

### CSC1CCCCC1C#N

bond	radicals formed	bond dissociation enthalpy (eV)
C-S	C[S] + N#CC1[CH]CCCC1	3.170
C-S	[CH3] + N#CC1CCCCC1[S]	3.208
C-H	CSC1CCCC[C]1C#N + [H]	3.957
C-H	CS[C]1CCCCC1C#N + [H]	4.025
C-H	[CH2]SC1CCCCC1C#N + [H]	4.078
C-H	CSC1C[CH]CCC1C#N + [H]	4.303
C-H	CSC1CC[CH]CC1C#N + [H]	4.311
C-H	CSC1[CH]CCCC1C#N + [H]	4.321
C-H	CSC1CCC[CH]C1C#N + [H]	4.339
C-C	CSC1[CH]CCCC1 + [C]#N	5.183

### CC(=O)Oc1cscc1C(N)=O

bond	radicals formed	bond dissociation enthalpy (eV)
C-O	C[C]=O + NC(=O)c1cscc1[O]	2.979
C-C	[CH3] + NC(=O)c1cscc1O[C]=O	4.090
C-H	[CH2]C(=O)Oc1cscc1C(N)=O + [H]	4.268
C-N	CC(=O)Oc1cscc1[C]=O + [NH2]	4.298
C-O	CC([O])=O + NC(=O)c1[c]csc1	4.355
C-C	CC(=O)Oc1[c]csc1 + N[C]=O	4.561
N-H	CC(=O)Oc1cscc1C([NH])=O + [H]	4.822
C-H	CC(=O)Oc1[c]scc1C(N)=O + [H]	5.096
C-H	CC(=O)Oc1cs[c]c1C(N)=O + [H]	5.102

### NCSCC1CC1

bond	radicals formed	bond dissociation enthalpy (eV)
C-S	[CH2]N + [S]CC1CC1	2.950
C-S	NC[S] + [CH2]C1CC1	3.085
C-N	[NH2] + [CH2]SCC1CC1	3.461
C-H	N[CH]SCC1CC1 + [H]	3.876
C-C	[CH2]SCN + [CH]1CC1	3.942
C-H	NCS[CH]C1CC1 + [H]	3.994
N-H	[NH]CSCC1CC1 + [H]	4.327
C-H	NCSC[C]1CC1 + [H]	4.605
C-H	NCSCC1[CH]C1 + [H]	4.712

### COC(=O)C=CCS

bond	radicals formed	bond dissociation enthalpy (eV)
C-S	[CH2]C=CC(=O)OC + [SH]	2.522
C-H	COC(=O)C=C[CH]S + [H]	3.455
S-H	COC(=O)C=CC[S] + [H]	3.807
C-O	[CH3] + [O]C(=O)C=CCS	3.818
C-C	[CH]=CC(=O)OC + [CH2]S	4.195
C-H	[CH2]OC(=O)C=CCS + [H]	4.294
C-O	C[O] + O=[C]C=CCS	4.328
C-C	CO[C]=O + [CH]=CCS	4.606
C-H	COC(=O)C=[C]CS + [H]	4.718
C-H	COC(=O)[C]=CCS + [H]	4.873